Heats of reaction, computed (gas phase, 298.15 K, ±3 kJ/mol)

reaction: heat of reaction (kJ/mol)
COCC1NC1C(C)=O + CO (methanol) → COCC1NC1C(C)(O)OC: -36
COCC1NC1C(C)=O + O (water) → COCC1NC1C(C)(O)O: -30
COCC1NC1C(C)=O + C (methane) → CC=O (acetaldehyde) + COCC1NC1C: 43
COCC1NC1C(C)=O + [H][H] (hydrogen) → COCC1NC1C(C)O: -66